Calculated bond strengths (gas phase, 298.15 K, ±0.02 eV)

**Nc1ccc(S)s1**

bond: radicals formed, bond dissociation enthalpy (eV)
S-H: Nc1ccc([S])s1 + hydrogen atom ([H]), 3.034
N-H: [NH]c1ccc(S)s1 + hydrogen atom ([H]), 3.487
C-S: Nc1cc[c]s1 + sulfanyl radical ([SH]), 4.016
C-N: amino radical ([NH2]) + Sc1cc[c]s1, 4.539
C-H: Nc1c[c]c(S)s1 + hydrogen atom ([H]), 5.017
C-H: Nc1[c]cc(S)s1 + hydrogen atom ([H]), 5.026

**O=C(O)c1ccc(Br)s1**

C-Br: O=C(O)c1cc[c]s1 + bromine atom ([Br]), 3.607
C-O: O=[C]c1ccc(Br)s1 + hydroxyl radical ([OH]), 4.684
O-H: [O]C(=O)c1ccc(Br)s1 + hydrogen atom ([H]), 4.803
C-C: O=[C]O + Brc1cc[c]s1, 4.823
C-H: O=C(O)c1[c]cc(Br)s1 + hydrogen atom ([H]), 5.057
C-H: O=C(O)c1c[c]c(Br)s1 + hydrogen atom ([H]), 5.082

**O=C(O)c1ccc(CO)s1**

C-O: [CH2]c1ccc(C(=O)O)s1 + hydroxyl radical ([OH]), 3.360
C-H: O=C(O)c1ccc([CH]O)s1 + hydrogen atom ([H]), 3.502
C-C: O=C(O)c1cc[c]s1 + [CH2]O, 4.498
O-H: [O]Cc1ccc(C(=O)O)s1 + hydrogen atom ([H]), 4.595
C-O: O=[C]c1ccc(CO)s1 + hydroxyl radical ([OH]), 4.686
O-H: [O]C(=O)c1ccc(CO)s1 + hydrogen atom ([H]), 4.784
C-C: O=[C]O + OCc1cc[c]s1, 4.814
C-H: O=C(O)c1c[c]c(CO)s1 + hydrogen atom ([H]), 5.022
C-H: O=C(O)c1[c]cc(CO)s1 + hydrogen atom ([H]), 5.061

**O=C(O)c1ccc(Cl)s1**

C-Cl: O=C(O)c1cc[c]s1 + chlorine atom ([Cl]), 4.225
C-O: O=[C]c1ccc(Cl)s1 + hydroxyl radical ([OH]), 4.685
O-H: [O]C(=O)c1ccc(Cl)s1 + hydrogen atom ([H]), 4.803
C-C: O=[C]O + Clc1cc[c]s1, 4.829
C-H: O=C(O)c1[c]cc(Cl)s1 + hydrogen atom ([H]), 5.061
C-H: O=C(O)c1c[c]c(Cl)s1 + hydrogen atom ([H]), 5.094

**O=C(O)c1ccc(O)s1**

O-H: [O]c1ccc(C(=O)O)s1 + hydrogen atom ([H]), 3.149
C-O: O=[C]c1ccc(O)s1 + hydroxyl radical ([OH]), 4.656
O-H: [O]C(=O)c1ccc(O)s1 + hydrogen atom ([H]), 4.779
C-O: O=C(O)c1cc[c]s1 + hydroxyl radical ([OH]), 4.837
C-C: O=[C]O + Oc1cc[c]s1, 4.899
C-H: O=C(O)c1[c]cc(O)s1 + hydrogen atom ([H]), 5.050
C-H: O=C(O)c1c[c]c(O)s1 + hydrogen atom ([H]), 5.059

**O=C(O)c1ccc([N+](=O)[O-])s1**

C-N: O=C(O)c1cc[c]s1 + O=[N+][O-], 3.146
C-O: O=[C]c1ccc([N+](=O)[O-])s1 + hydroxyl radical ([OH]), 4.726
C-C: O=[C]O + O=[N+]([O-])c1cc[c]s1, 4.757
O-H: [O]C(=O)c1ccc([N+](=O)[O-])s1 + hydrogen atom ([H]), 4.845
C-H: O=C(O)c1[c]cc([N+](=O)[O-])s1 + hydrogen atom ([H]), 5.091
C-H: O=C(O)c1c[c]c([N+](=O)[O-])s1 + hydrogen atom ([H]), 5.150

**O=Cc1ccc(-c2ccccc2)s1**

C-H: O=[C]c1ccc(-c2ccccc2)s1 + hydrogen atom ([H]), 3.901
C-C: formyl radical ([CH]=O) + [c]1ccc(-c2ccccc2)s1, 4.533
C-H: O=Cc1ccc(-c2[c]cccc2)s1 + hydrogen atom ([H]), 4.870
C-H: O=Cc1ccc(-c2c[c]ccc2)s1 + hydrogen atom ([H]), 4.893
C-H: O=Cc1ccc(-c2cc[c]cc2)s1 + hydrogen atom ([H]), 4.894
C-H: O=Cc1c[c]c(-c2ccccc2)s1 + hydrogen atom ([H]), 4.988
C-H: O=Cc1[c]cc(-c2ccccc2)s1 + hydrogen atom ([H]), 5.011
C-C: O=Cc1cc[c]s1 + phenyl radical ([c]1ccccc1), 5.336

**O=Cc1ccc(F)s1**

C-H: O=[C]c1ccc(F)s1 + hydrogen atom ([H]), 3.915
C-C: formyl radical ([CH]=O) + Fc1cc[c]s1, 4.570
C-H: O=Cc1[c]cc(F)s1 + hydrogen atom ([H]), 5.033
C-H: O=Cc1c[c]c(F)s1 + hydrogen atom ([H]), 5.120
C-F: O=Cc1cc[c]s1 + fluorine atom ([F]), 5.389